Reaction enthalpies from bond strengths, calculated (isolated molecules, 298.15 K, bond dissociation enthalpies in kJ/mol, ±2 kJ/mol)

Cc1ccc(-c2ccccc2)cc1 ((4-methylphenyl)benzene) + Br (hydrogen bromide) → Cc1ccc(Br)cc1 + c1ccccc1 (benzene); broken C-C in Cc1ccc(-c2ccccc2)cc1 ((4-methylphenyl)benzene) 494.5, Br-H in Br (hydrogen bromide) 364.7; formed C-Br in Cc1ccc(Br)cc1 344.9, C-H in c1ccccc1 (benzene) 471.0; ΔH 859.2 - 815.9 = 43.3 kJ/mol

COC(CCC#N)(OC)c1ccc(C)cc1 + O (water) → COC(O)(CCC#N)c1ccc(C)cc1 + CO (methanol); broken C-O in COC(CCC#N)(OC)c1ccc(C)cc1 341.1, O-H in O (water) 496.4; formed C-O in COC(O)(CCC#N)c1ccc(C)cc1 383.5, O-H in CO (methanol) 438.1; ΔH 837.5 - 821.6 = 15.9 kJ/mol

C#C[SiH2]CC(C)(C)C + F (hydrogen fluoride) → CF (fluoromethane) + C#C[SiH2]CC(C)C; broken C-C in C#C[SiH2]CC(C)(C)C 354.3, F-H in F (hydrogen fluoride) 570.3; formed C-F in CF (fluoromethane) 461.5, C-H in C#C[SiH2]CC(C)C 397.1; ΔH 924.6 - 858.6 = 66.0 kJ/mol